Calculated reaction enthalpies from bond strengths (isolated molecules, 298.15 K, bond dissociation enthalpies in kJ/mol, from a machine-learned potential, ±2 kJ/mol)

CC(C)c1nnsn1 + ClCl (chlorine) -> CC(Cl)c1nnsn1 + CCl (chloromethane): ΔH -76.1 kJ/mol
  broken: C-C in CC(C)c1nnsn1 327.1, Cl-Cl in ClCl (chlorine) 242.0
  formed: C-Cl in CC(Cl)c1nnsn1 295.5, C-Cl in CCl (chloromethane) 349.7

O=C(O)CN=C=S + O (water) -> OO (hydrogen peroxide) + O=CCN=C=S: ΔH 366.6 kJ/mol
  broken: O-C in O=C(O)CN=C=S 452.5, O-H in O (water) 496.4
  formed: O-O in OO (hydrogen peroxide) 209.5, C-H in O=CCN=C=S 372.8